Isomers (calculated, isolated molecules, 298.15 K):

C12H13NO4 (±0.03 eV):

isomer	relative enthalpy (eV)
CC(=O)OC(=O)CCC(=O)c1ccc(N)cc1	0.000
Nc1ccc(/C=C/C(=O)OCCC(=O)O)cc1	0.221
O=C(Cc1ccc([N+](=O)[O-])cc1)OCC1CC1	4.075

C15H13FO (±0.012 eV):

isomer	relative enthalpy (eV)
OC/C=C/c1cccc(-c2ccc(F)cc2)c1	0.000
OC/C=C\c1cccc(-c2ccc(F)cc2)c1	0.079

C5H12N2OS (±0.018 eV):

isomer	relative enthalpy (eV)
CSCNC(=O)CCN	0.000
CN(CS)C(=O)CCN	0.237
CSCC(=O)N(C)CN	0.276
CSCN(C)C(=O)CN	0.372
CN(CCN)C(=O)CS	0.373
CN(C)CC(=O)NCS	0.394
CN(C)CNC(=O)CS	0.394
CN(C)/C=N/C[S@](C)=O	1.654
CN(C)CC(=N)[S@](C)=O	1.874
CSC/C(=N\O)N(C)C	2.285
CN(C)C/N=C/[S@](C)=O	2.389
CN(C)[N@]1C[C@H]1[S@](C)=O	3.516

C12H13NO2 (±0.011 eV):

isomer	relative enthalpy (eV)
N#Cc1ccc(C/C(O)=C/CCO)cc1	0.000
N#Cc1ccc(C/C(O)=C\CCO)cc1	0.127

C18H20N2O (±0.013 eV):

isomer	relative enthalpy (eV)
O=C(C[C@H]1CN[C@@H]2CCC[C@H]12)c1ccnc2ccccc12	0.000
O=C(C[C@H]1CN[C@H]2CCC[C@@H]12)c1ccnc2ccccc12	0.094
O=C(C[C@H]1CN[C@H]2CCC[C@H]12)c1ccnc2ccccc12	0.494
O=C(C[C@H]1CN[C@@H]2CCC[C@@H]12)c1ccnc2ccccc12	0.518

C19H29N3OSi (±0.015 eV):

isomer	relative enthalpy (eV)
C[Si](C)(C)c1ncc(CC(=O)[C@]23CC[C@H]2CCC[C@H]2CC[C@@H]23)nn1	0.000
C[Si](C)(C)c1ncc(CC(=O)[C@]23CC[C@@H]2CCC[C@H]2CC[C@H]23)nn1	0.160
C[Si](C)(C)c1ncc(CC(=O)[C@]23CC[C@H]2CCC[C@H]2CC[C@H]23)nn1	0.179
C[Si](C)(C)c1ncc(CC(=O)[C@]23CC[C@@H]2CCC[C@H]2CC[C@@H]23)nn1	0.353